Vibrations, computed (isolated molecules, harmonic)

CC(=O)/C=C/CC=O, C6H8O2:

Vibrational wavenumbers, cm⁻¹: 39, 88, 118, 144, 150, 204, 273, 346, 490, 540, 547, 704, 714, 828, 851, 908, 1002, 1010, 1035, 1049, 1127, 1212, 1281, 1295, 1328, 1365, 1400, 1417, 1450, 1479, 1489, 1701, 1740, 1784, 2938, 3014, 3049, 3075, 3120, 3167, 3170, 3186
Zero-point energy: 79.8 kcal/mol
Entropy at 298.15 K (vibrations below 60 cm^-1 counted as 60): 393.4 J/(mol K)
Rotational constants (GHz): 4.923, 0.892, 0.809

CC(=O)/C=C\CC=O, C6H8O2:

Vibrational wavenumbers, cm⁻¹: 25, 69, 127, 144, 154, 223, 315, 326, 470, 562, 648, 670, 748, 781, 834, 936, 988, 1001, 1047, 1058, 1076, 1216, 1224, 1244, 1328, 1393, 1406, 1421, 1456, 1475, 1484, 1671, 1747, 1783, 2940, 3042, 3043, 3065, 3112, 3166, 3168, 3184
Zero-point energy: 79.7 kcal/mol
Entropy at 298.15 K (vibrations below 60 cm^-1 counted as 60): 391.5 J/(mol K)
Rotational constants (GHz): 6.802, 0.911, 0.811